Conformers (computed, isolated molecules, atoms numbered as in the SMILES, hydrogens last, from a machine-learned potential, ±0.4 kJ/mol)

CC(=O)c1cccc(S(=O)(=O)NCCO)c1

{"conformer": "1", "shape": "C1-C2-C4-C5 -4°; C7-C8-S9-O10 154°; C8-S9-N12-C13 -65°; S9-N12-C13-C14 -171°; N12-C13-C14-O15 -61°", "energy_above_the_lowest_kj_per_mol": 0.00}
{"conformer": "2", "shape": "C1-C2-C4-C5 179°; C7-C8-S9-O10 -170°; C8-S9-N12-C13 -159°; S9-N12-C13-C14 -56°; N12-C13-C14-O15 -49°; hydrogen bond O15-H···O10 2.20 Å", "energy_above_the_lowest_kj_per_mol": 1.34}
{"conformer": "3", "shape": "C1-C2-C4-C5 178°; C7-C8-S9-O10 -32°; C8-S9-N12-C13 71°; S9-N12-C13-C14 77°; N12-C13-C14-O15 -83°; hydrogen bond O15-H···O11 1.90 Å", "energy_above_the_lowest_kj_per_mol": 1.36}
{"conformer": "4", "shape": "C1-C2-C4-C5 178°; C7-C8-S9-O10 -27°; C8-S9-N12-C13 61°; S9-N12-C13-C14 155°; N12-C13-C14-O15 -63°", "energy_above_the_lowest_kj_per_mol": 1.80}
{"conformer": "5", "shape": "C1-C2-C4-C5 5°; C7-C8-S9-O10 -159°; C8-S9-N12-C13 91°; S9-N12-C13-C14 85°; N12-C13-C14-O15 59°", "energy_above_the_lowest_kj_per_mol": 3.49}

CC(=O)c1cccc(S(=O)(=O)NCO)c1

{"conformer": "1", "shape": "C1-C2-C4-C5 -176°; C7-C8-S9-O10 10°; C8-S9-N12-C13 90°; S9-N12-C13-O14 73°; N12-C13-O14-H25 -64°; hydrogen bond O14-H···O10 2.17 Å", "energy_above_the_lowest_kj_per_mol": 0.00}
{"conformer": "2", "shape": "C1-C2-C4-C5 -179°; C7-C8-S9-O10 39°; C8-S9-N12-C13 -88°; S9-N12-C13-O14 -73°; N12-C13-O14-H25 62°; hydrogen bond O14-H···O11 2.15 Å", "energy_above_the_lowest_kj_per_mol": 0.03}
{"conformer": "3", "shape": "C1-C2-C4-C5 178°; C7-C8-S9-O10 -177°; C8-S9-N12-C13 88°; S9-N12-C13-O14 73°; N12-C13-O14-H25 -63°; hydrogen bond O14-H···O10 2.17 Å", "energy_above_the_lowest_kj_per_mol": 0.06}
{"conformer": "4", "shape": "C1-C2-C4-C5 4°; C7-C8-S9-O10 -30°; C8-S9-N12-C13 93°; S9-N12-C13-O14 72°; N12-C13-O14-H25 -65°; hydrogen bond O14-H···O11 2.18 Å", "energy_above_the_lowest_kj_per_mol": 2.37}

CC(C)(C)CNS(=O)(=O)c1cccc(C(=O)O)c1

{"conformer": "1", "shape": "C1-C2-C5-N6 -177°; C2-C5-N6-S7 -154°; C5-N6-S7-O8 52°; N6-S7-C10-C11 -89°; C13-C14-C15-O16 -1°", "energy_above_the_lowest_kj_per_mol": 0.00}
{"conformer": "2", "shape": "C1-C2-C5-N6 176°; C2-C5-N6-S7 151°; C5-N6-S7-O8 -53°; N6-S7-C10-C11 -99°; C13-C14-C15-O16 -1°", "energy_above_the_lowest_kj_per_mol": 0.39}
{"conformer": "3", "shape": "C1-C2-C5-N6 -58°; C2-C5-N6-S7 -151°; C5-N6-S7-O8 -175°; N6-S7-C10-C11 103°; C13-C14-C15-O16 -177°", "energy_above_the_lowest_kj_per_mol": 1.27}
{"conformer": "4", "shape": "C1-C2-C5-N6 59°; C2-C5-N6-S7 155°; C5-N6-S7-O8 166°; N6-S7-C10-C11 120°; C13-C14-C15-O16 1°", "energy_above_the_lowest_kj_per_mol": 2.56}
{"conformer": "5", "shape": "C1-C2-C5-N6 -62°; C2-C5-N6-S7 149°; C5-N6-S7-O8 166°; N6-S7-C10-C11 -74°; C13-C14-C15-O16 -1°", "energy_above_the_lowest_kj_per_mol": 2.65}

CC(C)(C)CNS(=O)(=O)c1cccc(C2CC2)c1

{"conformer": "1", "shape": "C1-C2-C5-N6 -176°; C2-C5-N6-S7 -157°; C5-N6-S7-O8 54°; N6-S7-C10-C11 95°; C13-C14-C15-C16 -145°", "energy_above_the_lowest_kj_per_mol": 0.00}
{"conformer": "2", "shape": "C1-C2-C5-N6 -177°; C2-C5-N6-S7 -155°; C5-N6-S7-O8 54°; N6-S7-C10-C11 97°; C13-C14-C15-C16 -35°", "energy_above_the_lowest_kj_per_mol": 0.72}
{"conformer": "3", "shape": "C1-C2-C5-N6 -60°; C2-C5-N6-S7 -147°; C5-N6-S7-O8 -166°; N6-S7-C10-C11 73°; C13-C14-C15-C16 -147°", "energy_above_the_lowest_kj_per_mol": 2.15}
{"conformer": "4", "shape": "C1-C2-C5-N6 -179°; C2-C5-N6-S7 -149°; C5-N6-S7-O8 -34°; N6-S7-C10-C11 -110°; C13-C14-C15-C16 -34°", "energy_above_the_lowest_kj_per_mol": 3.13}
{"conformer": "5", "shape": "C1-C2-C5-N6 -58°; C2-C5-N6-S7 -155°; C5-N6-S7-O8 53°; N6-S7-C10-C11 -84°; C13-C14-C15-C16 -57°", "energy_above_the_lowest_kj_per_mol": 4.49}